# Bond strengths (calculated, gas phase, 298.15 K, ±2 kJ/mol)

## O=C(Nc1cc2nonc2cn1)NC12CCCCCC1OCCC2

bond,radicals formed,bond dissociation enthalpy (kJ/mol)
C-N,O=[C]NC12CCCCCC1OCCC2 + [NH]c1cc2nonc2cn1,346
C-N,[NH]C(=O)Nc1cc2nonc2cn1 + C1CC[C]2CCCOC2CC1,384
C-H,O=C(Nc1cc2nonc2cn1)NC12C[CH]CCCC1OCCC2 + [H],400
C-H,O=C(Nc1cc2nonc2cn1)NC12CC[CH]CCC1OCCC2 + [H],402
C-H,O=C(Nc1cc2nonc2cn1)NC12CCC[CH]CC1OCCC2 + [H],402
C-H,O=C(Nc1cc2nonc2cn1)NC12CCCCC[C]1OCCC2 + [H],405
C-H,O=C(Nc1cc2nonc2cn1)NC12CC[CH]OC1CCCCC2 + [H],405
C-N,O=[C]Nc1cc2nonc2cn1 + [NH]C12CCCCCC1OCCC2,406
C-H,O=C(Nc1cc2nonc2cn1)NC12[CH]CCCCC1OCCC2 + [H],406
N-H,O=C([N]c1cc2nonc2cn1)NC12CCCCCC1OCCC2 + [H],409
C-H,O=C(Nc1cc2nonc2cn1)NC12CCCC[CH]C1OCCC2 + [H],412
C-H,O=C(Nc1cc2nonc2cn1)NC12C[CH]COC1CCCCC2 + [H],418
C-H,O=C(Nc1cc2nonc2cn1)NC12[CH]CCOC1CCCCC2 + [H],420
N-H,O=C([N]C12CCCCCC1OCCC2)Nc1cc2nonc2cn1 + [H],440
C-H,O=C(Nc1cc2nonc2[c]n1)NC12CCCCCC1OCCC2 + [H],449
C-N,[NH]C(=O)NC12CCCCCC1OCCC2 + [c]1cc2nonc2cn1,458
C-H,O=C(Nc1[c]c2nonc2cn1)NC12CCCCCC1OCCC2 + [H],488

## CC(=O)Nc1nc2ccc(C(C)(C)C)cc2[nH]1

bond,radicals formed,bond dissociation enthalpy (kJ/mol)
C-C,C[C](C)c1ccc2nc(NC(C)=O)[nH]c2c1 + [CH3],317
C-N,C[C]=O + CC(C)(C)c1ccc2nc([NH])[nH]c2c1,344
C-C,[CH3] + CC(C)(C)c1ccc2nc(N[C]=O)[nH]c2c1,382
N-H,CC(=O)NC1=Nc2ccc(C(C)(C)C)cc2[N]1 + [H],394
N-H,CC(=O)[N]c1nc2ccc(C(C)(C)C)cc2[nH]1 + [H],394
C-H,[CH2]C(=O)Nc1nc2ccc(C(C)(C)C)cc2[nH]1 + [H],409
C-C,CC(=O)Nc1nc2cc[c]cc2[nH]1 + C[C](C)C,412
C-H,[CH2]C(C)(C)c1ccc2nc(NC(C)=O)[nH]c2c1 + [H],428
C-H,CC(=O)Nc1nc2c[c]c(C(C)(C)C)cc2[nH]1 + [H],467
C-H,CC(=O)Nc1nc2ccc(C(C)(C)C)[c]c2[nH]1 + [H],470
C-H,CC(=O)Nc1nc2[c]cc(C(C)(C)C)cc2[nH]1 + [H],477
C-N,CC([NH])=O + CC(C)(C)c1ccc2n[c][nH]c2c1,507

## N#CC1(N)CCC1

bond,radicals formed,bond dissociation enthalpy (kJ/mol)
C-N,N#C[C]1CCC1 + [NH2],334
C-H,N#CC1(N)C[CH]C1 + [H],423
N-H,N#CC1([NH])CCC1 + [H],426
C-H,N#CC1(N)[CH]CC1 + [H],429
C-C,[C]#N + N[C]1CCC1,478

## C=CC1CCN(C(=O)OC)C(=O)C1

bond,radicals formed,bond dissociation enthalpy (kJ/mol)
C-O,C=CC1CCN(C([O])=O)C(=O)C1 + [CH3],344
C-H,C=C[C]1CCN(C(=O)OC)C(=O)C1 + [H],349
C-H,C=CC1[CH]C(=O)N(C(=O)OC)CC1 + [H],389
C-H,C=CC1C[CH]N(C(=O)OC)C(=O)C1 + [H],395
C-O,C=CC1CCN([C]=O)C(=O)C1 + C[O],401
C-N,C=CC1CC[N]C(=O)C1 + CO[C]=O,406
C-C,[CH]=C + COC(=O)N1CC[CH]CC1=O,411
C-H,C=CC1[CH]CN(C(=O)OC)C(=O)C1 + [H],416
C-H,[CH2]OC(=O)N1CCC(C=C)CC1=O + [H],417
C-H,C=[C]C1CCN(C(=O)OC)C(=O)C1 + [H],452
C-H,[CH]=CC1CCN(C(=O)OC)C(=O)C1 + [H],465

## OCCc1ccc(C2CCC2)o1

bond,radicals formed,bond dissociation enthalpy (kJ/mol)
C-C,[CH2]O + [CH2]c1ccc(C2CCC2)o1,301
C-H,OCCc1ccc([C]2CCC2)o1 + [H],358
C-H,OC[CH]c1ccc(C2CCC2)o1 + [H],359
C-H,O[CH]Cc1ccc(C2CCC2)o1 + [H],399
C-O,[OH] + [CH2]Cc1ccc(C2CCC2)o1,402
C-H,OCCc1ccc(C2C[CH]C2)o1 + [H],420
C-H,OCCc1ccc(C2[CH]CC2)o1 + [H],423
O-H,[O]CCc1ccc(C2CCC2)o1 + [H],446
C-C,[CH2]CO + [c]1ccc(C2CCC2)o1,474
C-C,OCCc1cc[c]o1 + [CH]1CCC1,476
C-H,OCCc1[c]cc(C2CCC2)o1 + [H],501
C-H,OCCc1c[c]c(C2CCC2)o1 + [H],501

## N#CC=Cc1cccs1

bond,radicals formed,bond dissociation enthalpy (kJ/mol)
C-H,N#CC=[C]c1cccs1 + [H],442
C-H,N#C[C]=Cc1cccs1 + [H],449
C-H,N#CC=Cc1c[c]cs1 + [H],486
C-H,N#CC=Cc1[c]ccs1 + [H],486
C-H,N#CC=Cc1cc[c]s1 + [H],493
C-C,[CH]=CC#N + [c]1cccs1,527
C-C,[C]#N + [CH]=Cc1cccs1,558